## Reaction enthalpies from bond strengths (calculated, isolated molecules, 298.15 K, bond dissociation enthalpies in kJ/mol, from a machine-learned potential, ±1.9 kJ/mol)

COC(=O)c1nccc(C(C)=O)n1 + N (ammonia) → CC(=O)c1ccnc(C(N)=O)n1 + CO (methanol): ΔH -4.6 kJ/mol
  broken: C-O in COC(=O)c1nccc(C(C)=O)n1 415.3, N-H in N (ammonia) 448.6
  formed: C-N in CC(=O)c1ccnc(C(N)=O)n1 430.4, O-H in CO (methanol) 438.1

CC(=C=O)CCO + C (methane) → CCC(C)=C=O + CO (methanol): ΔH 26.9 kJ/mol
  broken: C-C in CC(=C=O)CCO 317.2, C-H in C (methane) 438.0
  formed: C-C in CCC(C)=C=O 326.7, C-H in CO (methanol) 401.6

O=C1CCC(=O)O1 + F (hydrogen fluoride) → O=C1CC(F)C(=O)O1 + [H][H] (hydrogen): ΔH 108.6 kJ/mol
  broken: C-H in O=C1CCC(=O)O1 396.0, F-H in F (hydrogen fluoride) 570.3
  formed: C-F in O=C1CC(F)C(=O)O1 422.3, H-H in [H][H] (hydrogen) 435.4